## Torsional energies, computed (gas phase, the rest relaxed at each angle, atoms numbered as in the SMILES, hydrogens last, from a machine-learned potential, ±0.1 kcal/mol)

### FC(F)(F)c1ccc(CCl)cc1

C7-C8-C9-Cl10 angle (degrees)	energy (kcal/mol)
-150	0.6
-120	0.2
-90	0.0
-60	0.2
-30	0.7
0	0.9
30	0.7
60	0.2
90	0.0
120	0.2
150	0.6
180	0.9

### C[Si](C)(C)/C=C/N

C1-Si2-C5-C6 angle (degrees)	energy (kcal/mol)
-150	0.6
-120	0.0
-90	0.6
-60	1.4
-30	0.6
0	0.0
30	0.6
60	1.4
90	0.6
120	0.0
150	0.6
180	1.4

### FC(F)(F)OC1C=CC=C1

F1-C2-O5-C6 angle (degrees)	energy (kcal/mol)
-150	1.2
-120	2.6
-90	1.2
-60	0.0
-30	1.2
0	2.6
30	1.2
60	0.0
90	1.2
120	2.6
150	1.2
180	0.0